**Enthalpies of homolysis (computed, gas phase, 298.15 K, machine-learned potential, ±0.02 eV)**

C#CCC=CC(=O)CC#C:

bond,radicals formed,enthalpy of homolysis (eV)
C-C,[C]#C + C#CCC(=O)C=C[CH2],4.636
C-C,C#C[CH2] + [CH]=CC(=O)CC#C,3.929
C-C,[CH]=CCC#C + C#CC[C]=O,4.274
C-C,C#CCC=C[C]=O + C#C[CH2],3.084
C-C,C#CCC=CC([CH2])=O + [C]#C,5.091
C-H,[C]#CCC=CC(=O)CC#C + [H] (hydrogen atom),5.793
C-H,C#C[CH]C=CC(=O)CC#C + [H] (hydrogen atom),3.331
C-H,C#CC[C]=CC(=O)CC#C + [H] (hydrogen atom),4.750
C-H,C#CCC=[C]C(=O)CC#C + [H] (hydrogen atom),4.856
C-H,C#C[CH]C(=O)C=CCC#C + [H] (hydrogen atom),3.625
C-H,[C]#CCC(=O)C=CCC#C + [H] (hydrogen atom),5.796

CS(=O)(=O)OC1CCCC1S:

bond,radicals formed,enthalpy of homolysis (eV)
C-S,[CH3] (methyl radical) + O=[S](=O)OC1CCCC1S,3.376
O-S,C[S](=O)=O + [O]C1CCCC1S,3.541
C-O,CS([O])(=O)=O + SC1[CH]CCC1,3.794
C-S,CS(=O)(=O)OC1[CH]CCC1 + [SH] (sulfanyl radical),3.157
C-H,[CH2]S(=O)(=O)OC1CCCC1S + [H] (hydrogen atom),4.526
C-H,CS(=O)(=O)O[C]1CCCC1S + [H] (hydrogen atom),4.201
C-H,CS(=O)(=O)OC1[CH]CCC1S + [H] (hydrogen atom),4.229
C-H,CS(=O)(=O)OC1C[CH]CC1S + [H] (hydrogen atom),4.211
C-H,CS(=O)(=O)OC1CC[CH]C1S + [H] (hydrogen atom),4.201
C-H,CS(=O)(=O)OC1CCC[C]1S + [H] (hydrogen atom),3.884
S-H,CS(=O)(=O)OC1CCCC1[S] + [H] (hydrogen atom),3.823